Calculated bond dissociation enthalpies of c1cc2c(nn1)CCC2 (gas phase, 298.15 K, ±0.5 kcal/mol)

bond: radicals formed | bond dissociation enthalpy (kcal/mol)
C-H: [CH]1CCc2nnccc21 + [H] | 86.6
C-H: [CH]1CCc2ccnnc21 + [H] | 88.9
C-H: [CH]1Cc2ccnnc2C1 + [H] | 97.3
C-H: [c]1cc2c(nn1)CCC2 + [H] | 108.3
C-H: [c]1cnnc2c1CCC2 + [H] | 110.7